**Interaction energies, computed (isolated molecules, molecules kept rigid in the shapes that they have in contact, zero with the same shapes far apart, machine-learned potential, ±0.004 eV)**

FC1=NNCC1 and CNC, H···N

| distance (Å) | interaction energy (eV) |
| --- | --- |
| 1.71 | -0.121 |
| 1.91 | -0.270 |
| 2.11 | -0.304 |
| 2.31 | -0.285 |
| 2.51 | -0.248 |
| 2.81 | -0.188 |
| 3.11 | -0.138 |
| 3.61 | -0.081 |
| 4.11 | -0.048 |
| 5.11 | -0.019 |
| 6.11 | -0.008 |
| 8.11 | -0.002 |

Cc1ccc[nH]1 and N, H···N

| distance (Å) | interaction energy (eV) |
| --- | --- |
| 1.66 | -0.128 |
| 1.86 | -0.261 |
| 2.06 | -0.291 |
| 2.26 | -0.274 |
| 2.46 | -0.241 |
| 2.76 | -0.188 |
| 3.06 | -0.142 |
| 3.56 | -0.090 |
| 4.06 | -0.059 |
| 5.06 | -0.028 |
| 6.06 | -0.015 |
| 8.06 | -0.006 |

O=CCCCS and Clc1ccccc1, S···C

| distance (Å) | interaction energy (eV) |
| --- | --- |
| 3.54 | -0.140 |
| 3.74 | -0.212 |
| 3.94 | -0.229 |
| 4.14 | -0.218 |
| 4.34 | -0.195 |
| 4.64 | -0.155 |
| 4.94 | -0.119 |
| 5.44 | -0.073 |
| 5.94 | -0.045 |
| 6.94 | -0.017 |
| 7.94 | -0.007 |
| 9.94 | -0.001 |

CN(C)C and O=C=O, N···C

| distance (Å) | interaction energy (eV) |
| --- | --- |
| 2.38 | -0.075 |
| 2.58 | -0.174 |
| 2.78 | -0.197 |
| 2.98 | -0.185 |
| 3.18 | -0.159 |
| 3.48 | -0.119 |
| 3.78 | -0.086 |
| 4.28 | -0.049 |
| 4.78 | -0.028 |
| 5.78 | -0.011 |
| 6.78 | -0.005 |
| 8.78 | -0.002 |

O=CCC(=O)S and CC(=O)O, O···H

| distance (Å) | interaction energy (eV) |
| --- | --- |
| 1.43 | -0.121 |
| 1.63 | -0.379 |
| 1.83 | -0.433 |
| 2.03 | -0.405 |
| 2.23 | -0.349 |
| 2.53 | -0.262 |
| 2.83 | -0.192 |
| 3.33 | -0.114 |
| 3.83 | -0.071 |
| 4.83 | -0.031 |
| 5.83 | -0.016 |
| 7.83 | -0.006 |

NC/C=C/CCl and F, N···H

| distance (Å) | interaction energy (eV) |
| --- | --- |
| 1.27 | -0.121 |
| 1.47 | -0.514 |
| 1.67 | -0.594 |
| 1.87 | -0.553 |
| 2.07 | -0.473 |
| 2.37 | -0.348 |
| 2.67 | -0.249 |
| 3.17 | -0.143 |
| 3.67 | -0.086 |
| 4.67 | -0.036 |
| 5.67 | -0.016 |
| 7.67 | -0.006 |